## Calculated weakest bonds of unstable molecules (isolated molecules, 298.15 K, ±0.6 kcal/mol)

molecule: weakest bond, bond dissociation enthalpy (kcal/mol)
NC(=O)C1CCN([N+](=O)[O-])C(=O)C1: N-N, 43.8